Computed forces (eV/Å, ±0.009) and positions (Å), distorted molecules. Atoms in the order of the SMILES, hydrogens last

## CCC/C(CN)=N\O

Energy above the relaxed shape: 10.956 eV

20
forces, positions
C -4.527 3.518 -0.028 0.667 -0.767 2.620
C -0.572 14.314 7.159 0.716 -0.839 1.124
C -0.311 -12.055 -6.138 -0.383 0.532 0.721
C 6.695 5.777 -2.726 -0.316 0.369 -0.736
C 1.461 3.251 0.307 -1.508 -0.111 -1.565
N -0.912 -16.939 4.257 -1.519 0.113 -3.129
N -16.909 -8.862 -11.235 0.848 1.111 -1.319
O 12.920 5.915 11.979 1.725 1.509 -0.733
H -0.004 0.896 -0.631 1.133 0.052 3.150
H 3.131 -5.612 2.724 1.123 -1.500 3.026
H 2.050 0.200 -1.314 -0.427 -0.827 3.090
H 4.028 1.380 -1.727 1.645 -0.829 0.781
H -6.448 -12.860 -4.812 0.400 -1.593 0.850
H 5.221 8.863 4.125 0.130 1.208 1.018
H -3.087 -0.409 2.394 -1.327 0.254 0.913
H -1.531 0.342 -0.917 -2.194 0.488 -0.986
H -1.063 -2.576 -1.149 -1.528 -0.999 -1.001
H 5.276 12.733 -1.005 -1.208 0.892 -3.180
H -3.735 2.889 -0.542 -0.488 -0.595 -3.222
H -1.686 -0.767 -0.721 2.545 1.899 -1.145

Bond to hydrogen, length, relaxed length, force on H away from its neighbour:
C1–H9 1.081 1.090 0.368
C1–H10 0.954 1.089 6.968
C1–H11 1.192 1.091 -2.409
C2–H12 0.990 1.089 4.391
C2–H13 0.862 1.093 15.138
C3–H14 0.899 1.090 11.006
C3–H15 1.003 1.093 3.478
C5–H16 1.079 1.093 0.671
C5–H17 1.052 1.094 1.578
N6–H18 0.840 1.012 13.817
N6–H19 1.254 1.012 -4.661
O8–H20 0.997 0.960 -1.389

## C=C[C@@H](S/C=C/[N+](=O)[O-])c1ccccc1

Energy above the relaxed shape: 0.278 eV

26
forces, positions
C -2.250 -0.195 -0.531 2.074 -1.741 -0.330
C 5.324 3.175 2.751 0.740 -1.401 -0.395
C -0.470 -0.861 -0.557 0.326 -0.070 0.247
S -0.010 0.075 0.013 -0.278 1.084 -1.053
C -0.004 0.012 -0.019 1.128 1.202 -2.047
C 0.013 -0.035 0.031 1.223 2.021 -3.098
N -0.038 0.007 -0.003 2.434 2.024 -3.888
O 0.010 0.017 -0.010 2.437 2.774 -4.857
O 0.022 -0.015 0.011 3.366 1.301 -3.561
C 0.008 0.095 0.037 -0.818 -0.255 1.212
C -0.013 -0.002 0.019 -0.661 0.101 2.549
C 0.033 0.001 -0.010 -1.700 -0.086 3.455
C -0.035 0.003 0.003 -2.906 -0.627 3.028
C -0.012 -0.016 -0.004 -3.072 -0.978 1.692
C -0.022 -0.001 0.013 -2.033 -0.794 0.789
H 0.148 -0.016 0.023 2.386 -2.674 -0.775
H -0.222 0.105 0.013 2.836 -1.136 0.144
H -2.584 -2.126 -1.654 0.046 -1.965 -0.835
H 0.090 -0.237 -0.122 1.151 0.425 0.759
H 0.004 -0.006 0.002 1.967 0.556 -1.816
H -0.006 0.013 -0.004 0.480 2.707 -3.465
H -0.010 -0.002 -0.002 0.278 0.523 2.883
H -0.001 0.002 0.005 -1.566 0.192 4.491
H 0.010 -0.001 -0.006 -3.716 -0.771 3.730
H 0.020 0.009 0.008 -4.010 -1.395 1.353
H -0.003 -0.004 -0.008 -2.171 -1.062 -0.251

Bond to hydrogen, length, relaxed length, force on H away from its neighbour:
C1–H16 1.080 1.080 0.047
C1–H17 1.082 1.082 -0.092
C2–H18 0.997 1.083 3.733
C3–H19 1.090 1.090 -0.097
C5–H20 1.084 1.084 0.007
C6–H21 1.076 1.076 0.014
C11–H22 1.082 1.082 -0.010
C12–H23 1.081 1.081 0.005
C13–H24 1.081 1.081 -0.011
C14–H25 1.081 1.081 -0.023
C15–H26 1.083 1.083 0.009

## C#CCCCCSC

Energy above the relaxed shape: 0.519 eV

20
forces, positions
C -0.008 -0.008 -0.005 1.848 3.147 -0.005
C 0.125 -0.154 0.161 1.845 1.975 0.280
C 2.269 -0.544 2.284 1.799 0.556 0.627
C 0.135 -0.051 0.181 0.435 0.121 1.171
C 0.019 0.020 -0.025 -0.727 0.448 0.242
C -0.035 0.004 -0.036 -0.583 -0.099 -1.173
S 0.005 -0.004 0.010 -0.258 -1.873 -1.297
C -0.005 -0.011 -0.009 -1.745 -2.516 -0.514
H -0.002 0.011 -0.006 1.865 4.178 -0.256
H 0.158 -0.044 0.128 2.050 -0.036 -0.254
H -2.706 0.746 -2.662 2.723 0.304 1.518
H 0.002 0.025 0.001 0.476 -0.956 1.346
H -0.005 -0.012 -0.028 0.264 0.604 2.135
H 0.028 -0.002 0.002 -1.653 0.076 0.688
H -0.007 0.013 0.000 -0.834 1.531 0.164
H 0.001 0.004 -0.010 0.259 0.372 -1.680
H 0.018 -0.007 0.012 -1.476 0.131 -1.756
H 0.001 0.002 -0.001 -2.636 -2.136 -1.012
H 0.001 0.010 0.001 -1.717 -3.598 -0.621
H 0.006 0.003 0.005 -1.782 -2.270 0.545

Bond to hydrogen, length, relaxed length, force on H away from its neighbour:
C1–H9 1.061 1.061 0.012
C3–H10 1.091 1.091 -0.043
C3–H11 1.308 1.090 -3.868
C4–H12 1.092 1.092 -0.024
C4–H13 1.092 1.092 -0.029
C5–H14 1.093 1.093 -0.022
C5–H15 1.091 1.091 0.014
C6–H16 1.090 1.090 0.007
C6–H17 1.091 1.091 -0.023
C8–H18 1.089 1.089 0.000
C8–H19 1.088 1.088 -0.010
C8–H20 1.088 1.088 0.005